# Calculated bond dissociation enthalpy by substituent (isolated molecules, 298.15 K, ±0.02 eV)

| substituent | molecule | product | bond dissociation enthalpy (eV) |
| --- | --- | --- | --- |
| H | CSCCC(C)=O | C[S] + [CH2]CC(C)=O | 3.148 |
| propargyl | C#CCCSCCC(C)=O | C#CCC[S] + [CH2]CC(C)=O | 3.188 |
| aminomethyl | CC(=O)CCSCCN | [CH2]CC(C)=O + NCC[S] | 3.201 |
| hydroxymethyl | CC(=O)CCSCCO | [CH2]CC(C)=O + OCC[S] | 3.222 |
| mercapto | CC(=O)CCSCS | [CH2]CC(C)=O + [S]CS | 3.237 |
| dihydroxyboryl | CC(=O)CCSCB(O)O | [CH2]CC(C)=O + OB(O)C[S] | 3.265 |
| 2-thienyl | CC(=O)CCSCc1cccs1 | [CH2]CC(C)=O + [S]Cc1cccs1 | 3.341 |

| substituent | molecule | product | bond dissociation enthalpy (eV) |
| --- | --- | --- | --- |
| ethynyl | C#CCOCS(C)(=O)=O | C#C[CH]OCS(C)(=O)=O + [H] | 3.797 |
| acetyl | CC(=O)COCS(C)(=O)=O | CC(=O)[CH]OCS(C)(=O)=O + [H] | 3.868 |
| cyano | CS(=O)(=O)COCC#N | CS(=O)(=O)CO[CH]C#N + [H] | 3.931 |
| carboxy | CS(=O)(=O)COCC(=O)O | CS(=O)(=O)CO[CH]C(=O)O + [H] | 3.947 |
| methoxycarbonyl | COC(=O)COCS(C)(=O)=O | COC(=O)[CH]OCS(C)(=O)=O + [H] | 3.970 |
| carbamoyl | CS(=O)(=O)COCC(N)=O | CS(=O)(=O)CO[CH]C(N)=O + [H] | 4.017 |
| amino | CS(=O)(=O)COCN | CS(=O)(=O)CO[CH]N + [H] | 4.114 |
| methylthio | CSCOCS(C)(=O)=O | CS[CH]OCS(C)(=O)=O + [H] | 4.125 |
| dimethylamino | CN(C)COCS(C)(=O)=O | CN(C)[CH]OCS(C)(=O)=O + [H] | 4.138 |
| cyclopropyl | CS(=O)(=O)COCC1CC1 | CS(=O)(=O)CO[CH]C1CC1 + [H] | 4.149 |
| mercapto | CS(=O)(=O)COCS | CS(=O)(=O)CO[CH]S + [H] | 4.150 |
| hydroxymethyl | CS(=O)(=O)COCCO | CS(=O)(=O)CO[CH]CO + [H] | 4.181 |
| methyl | CCOCS(C)(=O)=O | C[CH]OCS(C)(=O)=O + [H] | 4.185 |
| aminomethyl | CS(=O)(=O)COCCN | CS(=O)(=O)CO[CH]CN + [H] | 4.186 |
| ethyl | CCCOCS(C)(=O)=O | CC[CH]OCS(C)(=O)=O + [H] | 4.187 |
| acetamido | CC(=O)NCOCS(C)(=O)=O | CC(=O)N[CH]OCS(C)(=O)=O + [H] | 4.199 |
| tert-butyl | CC(C)(C)COCS(C)(=O)=O | CC(C)(C)[CH]OCS(C)(=O)=O + [H] | 4.219 |
| benzyl | CS(=O)(=O)COCCc1ccccc1 | CS(=O)(=O)CO[CH]Cc1ccccc1 + [H] | 4.223 |
| methylsulfonyl | CS(=O)(=O)COCS(C)(=O)=O | CS(=O)(=O)[CH]OCS(C)(=O)=O + [H] | 4.236 |
| trifluoromethyl | CS(=O)(=O)COCC(F)(F)F | CS(=O)(=O)CO[CH]C(F)(F)F + [H] | 4.260 |

| substituent | molecule | product | bond dissociation enthalpy (eV) |
| --- | --- | --- | --- |
| 4-(trifluoromethyl)phenyl | N#CCCC(=O)SCc1ccc(C(F)(F)F)cc1 | N#CCCC(=O)[S] + [CH2]c1ccc(C(F)(F)F)cc1 | 2.863 |
| methylthio | CSCSC(=O)CCC#N | [CH2]SC + N#CCCC(=O)[S] | 3.065 |
| acetyl | CC(=O)CSC(=O)CCC#N | [CH2]C(C)=O + N#CCCC(=O)[S] | 3.111 |
| carboxy | N#CCCC(=O)SCC(=O)O | N#CCCC(=O)[S] + [CH2]C(=O)O | 3.114 |
| carbamoyl | N#CCCC(=O)SCC(N)=O | N#CCCC(=O)[S] + [CH2]C(N)=O | 3.261 |
| H | CSC(=O)CCC#N | [CH3] + N#CCCC(=O)[S] | 3.395 |
| fluoromethyl | N#CCCC(=O)SCCF | N#CCCC(=O)[S] + [CH2]CF | 3.399 |
| cyclobutyl | N#CCCC(=O)SCC1CCC1 | N#CCCC(=O)[S] + [CH2]C1CCC1 | 3.399 |